Computed heats of reaction (gas phase, 298.15 K, ±0.5 kcal/mol)

reaction                                                            heat of reaction (kcal/mol)
C=C(O)CO + methane (C) → vinyl alcohol (C=CO) + ethanol (CCO)       7.1
C=C(O)CO → C=C(O)C=O + hydrogen ([H][H])                            12.8
C=C(O)CO + hydrogen bromide (Br) → CC(O)(Br)CO                      -21.6
C=C(O)CO + chlorine (ClCl) → C=C(O)C(O)Cl + hydrogen chloride (Cl)  -31.6
C=C(O)COC(C)=O + hydrogen bromide (Br) → CC(=O)OCC(C)(O)Br          -18.5
C=C(O)COC(C)=O + water (O) → CC(=O)OCC(C)(O)O                       -17.2
C=C(O)COC(C)=O + water (O) → C=C(O)CO + acetic acid (CC(=O)O)       4.6
C=C(O)COC(C)=O + hydrogen ([H][H]) → CC(=O)OCC(C)O                  -26.0